**Calculated conformers (gas phase, atoms numbered as in the SMILES, hydrogens last, from a machine-learned potential, ±0.4 kJ/mol)**

**CN[C@@]1(NN)C[C@H](C(C)=O)[C@H](C#N)C[C@@H]1C(N)=O**

conformer: shape, ΔE (kJ/mol)
- 1: C1-N2-C3-N4 58°; N2-C3-N4-N5 60°; C3-N4-N5-H24 -145°; C6-C7-C8-C9 -13°; C14-C15-C16-N17 59°; N2 on C3 axial; N4 on C3 equatorial; C8 on C7 equatorial; C12 on C11 axial; C16 on C15 axial; hydrogen bond N4-H···O18 2.01 Å, 0.0
- 2: C1-N2-C3-N4 -44°; N2-C3-N4-N5 -65°; C3-N4-N5-H24 -164°; C6-C7-C8-C9 59°; C14-C15-C16-N17 0°; N2 on C3 equatorial; N4 on C3 axial; C8 on C7 axial; C12 on C11 equatorial; C16 on C15 equatorial; hydrogen bond N2-H···O18 1.94 Å, 7.9
- 3: C1-N2-C3-N4 51°; N2-C3-N4-N5 50°; C3-N4-N5-H24 -122°; C6-C7-C8-C9 -139°; C14-C15-C16-N17 -60°; N2 on C3 equatorial; N4 on C3 axial; C8 on C7 axial; C12 on C11 equatorial; C16 on C15 equatorial; hydrogen bond N5-H···O10 2.17 Å, 18.1
- 4: C1-N2-C3-N4 -67°; N2-C3-N4-N5 -65°; C3-N4-N5-H24 67°; C6-C7-C8-C9 -19°; C14-C15-C16-N17 70°; N2 on C3 axial; N4 on C3 equatorial; C8 on C7 equatorial; C12 on C11 axial; C16 on C15 axial; hydrogen bond N4-H···O18 2.23 Å, 18.2
- 5: C1-N2-C3-N4 171°; N2-C3-N4-N5 -45°; C3-N4-N5-H24 23°; C6-C7-C8-C9 61°; C14-C15-C16-N17 -22°; N2 on C3 equatorial; N4 on C3 axial; C8 on C7 axial; C12 on C11 equatorial; C16 on C15 equatorial; hydrogen bond N5-H···N2 2.22 Å, 22.9

**CN[C@@]1(NN)CC[C@H](C)[C@@H]1Cl**

- 1: C1-N2-C3-N4 -62°; N2-C3-N4-N5 -63°; C3-N4-N5-H17 152°, 0.0
- 2: C1-N2-C3-N4 57°; N2-C3-N4-N5 66°; C3-N4-N5-H17 91°, 10.6
- 3: C1-N2-C3-N4 -50°; N2-C3-N4-N5 -65°; C3-N4-N5-H17 -39°, 11.0
- 4: C1-N2-C3-N4 -171°; N2-C3-N4-N5 52°; C3-N4-N5-H17 -27°, 12.4
- 5: C1-N2-C3-N4 -53°; N2-C3-N4-N5 -43°; C3-N4-N5-H17 31°, 18.3

**CN[C@@]1(NO)[C@@H](C(C)=O)CC[C@@](O)(Br)[C@@H]1NC(C)=O**

- 1: C1-N2-C3-N4 63°; N2-C3-N4-O5 -64°; C3-N4-O5-H25 -127°; C3-C6-C7-C8 109°; C11-C12-O13-H34 -154°; N2 on C3 axial; N4 on C3 equatorial; C7 on C6 equatorial; O13 on C12 equatorial; Br14 on C12 axial; N16 on C15 axial; hydrogen bond N4-H···O9 2.12 Å; hydrogen bond O13-H···O19 1.80 Å, 0.0
- 2: C1-N2-C3-N4 59°; N2-C3-N4-O5 165°; C3-N4-O5-H25 -127°; C3-C6-C7-C8 -143°; C11-C12-O13-H34 -163°; N2 on C3 axial; N4 on C3 equatorial; C7 on C6 equatorial; O13 on C12 equatorial; Br14 on C12 axial; N16 on C15 axial; hydrogen bond N2-H···O9 2.03 Å; hydrogen bond O13-H···O19 1.88 Å; hydrogen bond N16-H···O5 1.95 Å, 10.3
- 3: C1-N2-C3-N4 -42°; N2-C3-N4-O5 -57°; C3-N4-O5-H25 -113°; C3-C6-C7-C8 72°; C11-C12-O13-H34 56°; hydrogen bond O5-H···O13 2.22 Å, 11.6
- 4: C1-N2-C3-N4 -72°; N2-C3-N4-O5 -65°; C3-N4-O5-H25 59°; C3-C6-C7-C8 -71°; C11-C12-O13-H34 -161°; N2 on C3 axial; N4 on C3 equatorial; C7 on C6 equatorial; O13 on C12 equatorial; Br14 on C12 axial; N16 on C15 axial; hydrogen bond O5-H···N2 2.21 Å; hydrogen bond O13-H···O19 1.94 Å, 22.6
- 5: C1-N2-C3-N4 -22°; N2-C3-N4-O5 164°; C3-N4-O5-H25 -97°; C3-C6-C7-C8 98°; C11-C12-O13-H34 -169°; N2 on C3 axial; N4 on C3 equatorial; C7 on C6 equatorial; O13 on C12 equatorial; Br14 on C12 axial; N16 on C15 axial; hydrogen bond O5-H···O9 2.02 Å, 23.4